**Reaction enthalpies from bond strengths, computed (isolated molecules, 298.15 K, bond dissociation enthalpies in kJ/mol, ±3 kJ/mol)**

O=C(C=CCCc1ccccc1)CO + Cl -> ClC=CCCc1ccccc1 + O=CCO; broken C-C in O=C(C=CCCc1ccccc1)CO 420.2, Cl-H in Cl 431.1; formed C-Cl in ClC=CCCc1ccccc1 400.5, C-H in O=CCO 382.7; ΔH 851.3 - 783.2 = 68.1 kJ/mol